Calculated bond lengths and angles (isolated molecules, atoms numbered as in the SMILES, hydrogens last)

C=C(CO/C=C\CCl)N(C)C

| bond | length (Å) |
| --- | --- |
| C1=C2 | 1.347 |
| C2-C3 | 1.504 |
| C3-O4 | 1.432 |
| O4-C5 | 1.357 |
| C5=C6 | 1.334 |
| C6-C7 | 1.482 |
| C7-Cl8 | 1.807 |
| C2-N9 | 1.387 |
| N9-C10 | 1.456 |
| N9-C11 | 1.446 |
| C1-H12 | 1.079 |
| C1-H13 | 1.078 |
| C3-H14 | 1.088 |
| C3-H15 | 1.091 |
| C5-H16 | 1.083 |
| C6-H17 | 1.080 |
| C7-H18 | 1.084 |
| C7-H19 | 1.085 |
| C10-H20 | 1.085 |
| C10-H21 | 1.096 |
| C10-H22 | 1.088 |
| C11-H23 | 1.097 |
| C11-H24 | 1.087 |
| C11-H25 | 1.088 |

| angle | value (degrees) |
| --- | --- |
| C1-C2-C3 | 118.5 |
| C1-C2-N9 | 124.6 |
| C3-C2-N9 | 116.9 |
| C2-C3-O4 | 113.4 |
| C3-O4-C5 | 114.7 |
| O4-C5-C6 | 121.7 |
| C5-C6-C7 | 123.0 |
| C6-C7-Cl8 | 110.9 |
| C2-N9-C10 | 118.8 |
| C2-N9-C11 | 115.8 |
| C10-N9-C11 | 113.2 |

Nc1ccc([C@H](N)Cc2ccncc2)cc1

| bond | length (Å) |
| --- | --- |
| N1-C2 | 1.397 |
| C2:C3 | 1.395 |
| C3:C4 | 1.389 |
| C4:C5 | 1.392 |
| C5-C6 | 1.507 |
| C6-N7 | 1.463 |
| C6-C8 | 1.539 |
| C8-C9 | 1.499 |
| C9:C10 | 1.392 |
| C10:C11 | 1.389 |
| C11:N12 | 1.335 |
| N12:C13 | 1.336 |
| C13:C14 | 1.389 |
| C5:C15 | 1.395 |
| C15:C16 | 1.387 |
| C16:C2 | 1.398 |
| C14:C9 | 1.392 |
| N1-H17 | 1.006 |
| N1-H18 | 1.006 |
| C3-H19 | 1.082 |
| C4-H20 | 1.083 |
| C6-H21 | 1.098 |
| N7-H22 | 1.012 |
| N7-H23 | 1.012 |
| C8-H24 | 1.093 |
| C8-H25 | 1.090 |
| C10-H26 | 1.082 |
| C11-H27 | 1.083 |
| C13-H28 | 1.083 |
| C14-H29 | 1.082 |
| C15-H30 | 1.082 |
| C16-H31 | 1.083 |

| angle | value (degrees) |
| --- | --- |
| N1-C2-C3 | 120.7 |
| N1-C2-C16 | 120.6 |
| C3-C2-C16 | 118.6 |
| C2-C3-C4 | 120.3 |
| C3-C4-C5 | 121.3 |
| C4-C5-C6 | 120.9 |
| C4-C5-C15 | 118.1 |
| C6-C5-C15 | 120.9 |
| C5-C6-N7 | 110.0 |
| C5-C6-C8 | 111.4 |
| N7-C6-C8 | 107.5 |
| C6-C8-C9 | 112.4 |
| C8-C9-C10 | 121.3 |
| C8-C9-C14 | 121.8 |